**Calculated bond lengths and angles (isolated molecules, atoms numbered as in the SMILES, hydrogens last)**

C[C@H]1CO[C@H](C(N)=O)C1:

| bond | length (Å) |
| --- | --- |
| C1-C2 | 1.516 |
| C2-C3 | 1.521 |
| C3-O4 | 1.433 |
| O4-C5 | 1.429 |
| C5-C6 | 1.527 |
| C6-N7 | 1.350 |
| C6=O8 | 1.217 |
| C5-C9 | 1.523 |
| C9-C2 | 1.526 |
| C1-H10 | 1.091 |
| C1-H11 | 1.090 |
| C1-H12 | 1.089 |
| C2-H13 | 1.093 |
| C3-H14 | 1.089 |
| C3-H15 | 1.094 |
| C5-H16 | 1.090 |
| N7-H17 | 1.003 |
| N7-H18 | 1.003 |
| C9-H19 | 1.087 |
| C9-H20 | 1.091 |

| angle | value (degrees) |
| --- | --- |
| C1-C2-C3 | 113.7 |
| C1-C2-C9 | 114.9 |
| C3-C2-C9 | 100.7 |
| C2-C3-O4 | 106.5 |
| C3-O4-C5 | 109.3 |
| O4-C5-C6 | 111.5 |
| O4-C5-C9 | 106.2 |
| C6-C5-C9 | 111.3 |
| C5-C6-N7 | 114.9 |
| C5-C6-O8 | 120.8 |
| N7-C6-O8 | 124.3 |
| C5-C9-C2 | 101.9 |

C#CC[C@H](O)C(=O)CC=O:

| bond | length (Å) |
| --- | --- |
| C1#C2 | 1.205 |
| C2-C3 | 1.462 |
| C3-C4 | 1.528 |
| C4-O5 | 1.404 |
| C4-C6 | 1.526 |
| C6=O7 | 1.208 |
| C6-C8 | 1.516 |
| C8-C9 | 1.504 |
| C9=O10 | 1.210 |
| C1-H11 | 1.061 |
| C3-H12 | 1.090 |
| C3-H13 | 1.089 |
| C4-H14 | 1.094 |
| O5-H15 | 0.964 |
| C8-H16 | 1.094 |
| C8-H17 | 1.089 |
| C9-H18 | 1.101 |

| angle | value (degrees) |
| --- | --- |
| C1-C2-C3 | 178.8 |
| C2-C3-C4 | 112.8 |
| C3-C4-O5 | 108.0 |
| C3-C4-C6 | 109.0 |
| O5-C4-C6 | 113.6 |
| C4-C6-O7 | 120.2 |
| C4-C6-C8 | 118.6 |
| O7-C6-C8 | 121.1 |
| C6-C8-C9 | 113.2 |
| C8-C9-O10 | 124.5 |

CP(C)[C@H]1[C@H]2CCC[C@H]2C[C@@H]2OCCC[C@]21O:

| bond | length (Å) |
| --- | --- |
| C1-P2 | 1.839 |
| P2-C3 | 1.839 |
| P2-C4 | 1.862 |
| C4-C5 | 1.534 |
| C5-C6 | 1.535 |
| C6-C7 | 1.526 |
| C7-C8 | 1.530 |
| C8-C9 | 1.545 |
| C9-C10 | 1.534 |
| C10-C11 | 1.507 |
| C11-O12 | 1.422 |
| O12-C13 | 1.426 |
| C13-C14 | 1.521 |
| C14-C15 | 1.531 |
| C15-C16 | 1.532 |
| C16-O17 | 1.431 |
| C16-C4 | 1.549 |
| C9-C5 | 1.564 |
| C16-C11 | 1.537 |
| C1-H18 | 1.091 |
| C1-H19 | 1.088 |
| C1-H20 | 1.090 |
| C3-H21 | 1.089 |
| C3-H22 | 1.092 |
| C3-H23 | 1.090 |
| C4-H24 | 1.095 |
| C5-H25 | 1.092 |
| C6-H26 | 1.092 |
| C6-H27 | 1.090 |
| C7-H28 | 1.093 |
| C7-H29 | 1.089 |
| C8-H30 | 1.089 |
| C8-H31 | 1.093 |
| C9-H32 | 1.090 |
| C10-H33 | 1.091 |
| C10-H34 | 1.091 |
| C11-H35 | 1.097 |
| C13-H36 | 1.088 |
| C13-H37 | 1.097 |
| C14-H38 | 1.091 |
| C14-H39 | 1.091 |
| C15-H40 | 1.093 |
| C15-H41 | 1.089 |
| O17-H42 | 0.964 |

| angle | value (degrees) |
| --- | --- |
| C1-P2-C3 | 97.7 |
| C1-P2-C4 | 99.3 |
| C3-P2-C4 | 99.1 |
| P2-C4-C5 | 111.7 |
| P2-C4-C16 | 113.7 |
| C5-C4-C16 | 114.4 |
| C4-C5-C6 | 117.7 |
| C4-C5-C9 | 113.7 |
| C6-C5-C9 | 105.5 |
| C5-C6-C7 | 102.7 |
| C6-C7-C8 | 103.0 |
| C7-C8-C9 | 105.7 |
| C8-C9-C10 | 112.6 |
| C8-C9-C5 | 104.9 |